Conformers (computed, gas phase, atoms numbered as in the SMILES, hydrogens last, ±0.004 eV)

O=C(Cc1cccs1)NCc1ccc(Cl)cc1:

conformer: shape | ΔE (eV)
- 1: O1-C2-C3-C4 155°; C2-C3-C4-C5 102°; O1-C2-N9-C10 -8°; C2-N9-C10-C11 -93°; N9-C10-C11-C12 -110° | 0.000
- 2: O1-C2-C3-C4 -177°; C2-C3-C4-C5 -86°; O1-C2-N9-C10 -4°; C2-N9-C10-C11 -90°; N9-C10-C11-C12 -104° | 0.002
- 3: O1-C2-C3-C4 -171°; C2-C3-C4-C5 -88°; O1-C2-N9-C10 -5°; C2-N9-C10-C11 -90°; N9-C10-C11-C12 -104° | 0.003
- 4: O1-C2-C3-C4 -117°; C2-C3-C4-C5 65°; O1-C2-N9-C10 18°; C2-N9-C10-C11 82°; N9-C10-C11-C12 93° | 0.040

O=C(Cc1ccncc1)NC[C@H]1CO1:

- 1: O1-C2-C3-C4 -177°; C2-C3-C4-C5 -81°; O1-C2-N10-C11 -7°; C2-N10-C11-C12 -83°; N10-C11-C12-C13 -140° | 0.000
- 2: O1-C2-C3-C4 178°; C2-C3-C4-C5 92°; O1-C2-N10-C11 -6°; C2-N10-C11-C12 -88°; N10-C11-C12-C13 -140° | 0.000
- 3: O1-C2-C3-C4 84°; C2-C3-C4-C5 -61°; O1-C2-N10-C11 -10°; C2-N10-C11-C12 -94°; N10-C11-C12-C13 -140° | 0.023
- 4: O1-C2-C3-C4 -75°; C2-C3-C4-C5 -121°; O1-C2-N10-C11 -5°; C2-N10-C11-C12 -88°; N10-C11-C12-C13 -142° | 0.031
- 5: O1-C2-C3-C4 -75°; C2-C3-C4-C5 -113°; O1-C2-N10-C11 -4°; C2-N10-C11-C12 -95°; N10-C11-C12-C13 -140° | 0.032

O=C(Cc1ccncc1)NCCCO:

- 1: O1-C2-C3-C4 -176°; C2-C3-C4-C5 -84°; O1-C2-N10-C11 0°; C2-N10-C11-C12 -92°; N10-C11-C12-C13 62°; hydrogen bond O14-H···O1 1.93 Å | 0.000
- 2: O1-C2-C3-C4 -124°; C2-C3-C4-C5 69°; O1-C2-N10-C11 3°; C2-N10-C11-C12 91°; N10-C11-C12-C13 -61°; hydrogen bond O14-H···O1 1.95 Å | 0.025
- 3: O1-C2-C3-C4 -152°; C2-C3-C4-C5 -99°; O1-C2-N10-C11 7°; C2-N10-C11-C12 130°; N10-C11-C12-C13 66°; hydrogen bond N10-H···O14 2.07 Å | 0.125
- 4: O1-C2-C3-C4 97°; C2-C3-C4-C5 114°; O1-C2-N10-C11 -12°; C2-N10-C11-C12 -72°; N10-C11-C12-C13 -49° | 0.140
- 5: O1-C2-C3-C4 -88°; C2-C3-C4-C5 64°; O1-C2-N10-C11 12°; C2-N10-C11-C12 76°; N10-C11-C12-C13 47° | 0.167

O=C(Cc1ccncc1)NCCCl:

- 1: O1-C2-C3-C4 -174°; C2-C3-C4-C5 -100°; O1-C2-N10-C11 7°; C2-N10-C11-C12 76°; N10-C11-C12-Cl13 62° | 0.000
- 2: O1-C2-C3-C4 -180°; C2-C3-C4-C5 100°; O1-C2-N10-C11 -8°; C2-N10-C11-C12 -73°; N10-C11-C12-Cl13 -62° | 0.001
- 3: O1-C2-C3-C4 -88°; C2-C3-C4-C5 -112°; O1-C2-N10-C11 12°; C2-N10-C11-C12 76°; N10-C11-C12-Cl13 62° | 0.031
- 4: O1-C2-C3-C4 -81°; C2-C3-C4-C5 -117°; O1-C2-N10-C11 11°; C2-N10-C11-C12 82°; N10-C11-C12-Cl13 62° | 0.032
- 5: O1-C2-C3-C4 -86°; C2-C3-C4-C5 -121°; O1-C2-N10-C11 -4°; C2-N10-C11-C12 -85°; N10-C11-C12-Cl13 -63° | 0.045

O=C(O)CC(=O)NCCO:

- 1: O1-C2-O3-H11 -1°; O1-C2-C4-C5 -18°; C2-C4-C5-O6 -168°; C4-C5-N7-C8 175°; C5-N7-C8-C9 66°; hydrogen bond N7-H···O1 1.93 Å; hydrogen bond O10-H···O6 1.87 Å | 0.000
- 2: O1-C2-O3-H11 175°; O1-C2-C4-C5 -151°; C2-C4-C5-O6 -40°; C4-C5-N7-C8 -180°; C5-N7-C8-C9 128°; hydrogen bond O3-H···O6 1.73 Å | 0.024
- 3: O1-C2-O3-H11 -175°; O1-C2-C4-C5 153°; C2-C4-C5-O6 36°; C4-C5-N7-C8 -175°; C5-N7-C8-C9 123°; hydrogen bond O3-H···O6 1.71 Å | 0.030
- 4: O1-C2-O3-H11 -1°; O1-C2-C4-C5 -24°; C2-C4-C5-O6 -100°; C4-C5-N7-C8 -161°; C5-N7-C8-C9 73°; hydrogen bond O10-H···O1 2.07 Å | 0.035
- 5: O1-C2-O3-H11 174°; O1-C2-C4-C5 -151°; C2-C4-C5-O6 -39°; C4-C5-N7-C8 178°; C5-N7-C8-C9 -146°; hydrogen bond O3-H···O6 1.73 Å | 0.053

19
O=C(O)CC(=O)NCCO conformer 1, 0.000 eV
O -2.0045 0.8194 -1.6453
C -1.0171 1.4524 -1.9317
O -1.0752 2.5671 -2.6740
C 0.4059 1.1302 -1.5683
C 0.6899 0.1582 -0.4339
O 1.8396 0.0902 -0.0114
N -0.3228 -0.5848 0.0258
C -0.1509 -1.6203 1.0370
C 0.2624 -1.1068 2.4127
O 1.6520 -0.9456 2.5579
H -2.0043 2.7006 -2.9030
H 0.9367 2.0537 -1.3502
H 0.8796 0.7214 -2.4637
H -1.2288 -0.4277 -0.3891
H 0.5949 -2.3408 0.6979
H -1.1098 -2.1297 1.1125
H -0.2771 -0.1751 2.6191
H -0.0428 -1.8400 3.1593
H 1.9722 -0.5224 1.7483

19
O=C(O)CC(=O)NCCO conformer 2, 0.024 eV
O 1.7487 1.1151 -3.4995
C 1.8670 0.4671 -2.4963
O 3.0190 0.3606 -1.8408
C 0.6976 -0.3379 -1.9364
C 0.7052 -0.5185 -0.4356
O 1.7514 -0.7384 0.1753
N -0.4901 -0.4477 0.1678
C -0.6646 -0.5928 1.5983
C -1.4541 0.5731 2.1409
O -2.6950 0.5736 1.4450
H 2.8535 -0.1410 -1.0121
H 0.7754 -1.3351 -2.3760
H -0.2207 0.1146 -2.2993
H -1.3066 -0.2285 -0.3759
H 0.3230 -0.6405 2.0489
H -1.1960 -1.5203 1.8136
H -0.9113 1.5046 1.9662
H -1.6047 0.4443 3.2147
H -3.1975 1.3478 1.7009

19
O=C(O)CC(=O)NCCO conformer 3, 0.030 eV
O -2.9113 -1.0410 -2.9631
C -2.0189 -1.3682 -2.2303
O -1.8083 -2.6302 -1.8713
C -1.0190 -0.3394 -1.7085
C -0.3697 -0.6707 -0.3838
O -0.0767 -1.8288 -0.0846
N -0.1136 0.3742 0.4173
C 0.5906 0.2495 1.6769
C 1.8142 1.1330 1.6826
O 1.3529 2.4600 1.4614
H -1.0830 -2.6413 -1.2074
H -0.2181 -0.2914 -2.4504
H -1.5153 0.6269 -1.6975
H -0.3457 1.3013 0.1066
H 0.8640 -0.7951 1.7981
H -0.0688 0.5399 2.4948
H 2.5002 0.8234 0.8907
H 2.3211 1.0470 2.6460
H 2.1055 3.0508 1.4222

19
O=C(O)CC(=O)NCCO conformer 4, 0.035 eV
O -0.0167 -1.5516 -1.2370
C 1.1787 -1.5015 -1.0783
O 2.0299 -2.2712 -1.7668
C 1.8971 -0.6178 -0.0920
C 1.0521 0.5945 0.2525
O 1.2531 1.6732 -0.2724
N 0.0706 0.3691 1.1615
C -1.0414 1.2989 1.2727
C -1.9862 1.1501 0.0897
O -2.4334 -0.1869 -0.0417
H 1.4957 -2.8232 -2.3533
H 2.1140 -1.2236 0.7898
H 2.8386 -0.2871 -0.5194
H -0.1465 -0.5931 1.3577
H -0.6415 2.3095 1.3173
H -1.5649 1.0803 2.2010
H -2.8665 1.7724 0.2445
H -1.4846 1.4863 -0.8198
H -1.7480 -0.6783 -0.5061

O=C(O)CC(=O)NCCc1ccccc1:

- 1: O1-C2-O3-H16 173°; O1-C2-C4-C5 -149°; C2-C4-C5-O6 -39°; C4-C5-N7-C8 -175°; C5-N7-C8-C9 87°; hydrogen bond O3-H···O6 1.72 Å | 0.000
- 2: O1-C2-O3-H16 174°; O1-C2-C4-C5 -154°; C2-C4-C5-O6 -34°; C4-C5-N7-C8 -176°; C5-N7-C8-C9 83°; hydrogen bond O3-H···O6 1.71 Å | 0.001
- 3: O1-C2-O3-H16 175°; O1-C2-C4-C5 -155°; C2-C4-C5-O6 -35°; C4-C5-N7-C8 172°; C5-N7-C8-C9 -79°; hydrogen bond O3-H···O6 1.71 Å | 0.009
- 4: O1-C2-O3-H16 -1°; O1-C2-C4-C5 -22°; C2-C4-C5-O6 -169°; C4-C5-N7-C8 176°; C5-N7-C8-C9 -75°; hydrogen bond N7-H···O1 1.96 Å | 0.038
- 5: O1-C2-O3-H16 0°; O1-C2-C4-C5 -2°; C2-C4-C5-O6 -173°; C4-C5-N7-C8 -178°; C5-N7-C8-C9 80°; hydrogen bond N7-H···O1 1.95 Å | 0.053